Bonds broken and formed, computed (isolated molecules, 298.15 K, bond dissociation enthalpies in kJ/mol, from a machine-learned potential, ±2 kJ/mol)

CC(=O)CS(=O)(=O)NCN + F -> NCNS(=O)(=O)CF + CC=O: ΔH 96.2 kJ/mol
  broken: C-C in CC(=O)CS(=O)(=O)NCN 361.2, F-H in F 570.3
  formed: C-F in NCNS(=O)(=O)CF 462.4, C-H in CC=O 372.9

CC(=O)CS(=O)(=O)NC[N+](=O)[O-] + Cl -> O=[N+]([O-])CNS(=O)(=O)CCl + CC=O: ΔH 75.2 kJ/mol
  broken: C-C in CC(=O)CS(=O)(=O)NC[N+](=O)[O-] 358.6, Cl-H in Cl 431.1
  formed: C-Cl in O=[N+]([O-])CNS(=O)(=O)CCl 341.6, C-H in CC=O 372.9